## Calculated bonds broken and formed (gas phase, 298.15 K, bond dissociation enthalpies in kJ/mol, ±2 kJ/mol)

CCc1ccc(C(F)(F)F)cn1 + S → FC(F)(F)c1ccc(S)nc1 + CC
Broken: C-C in CCc1ccc(C(F)(F)F)cn1 418.0, S-H in S 380.5
Formed: C-S in FC(F)(F)c1ccc(S)nc1 357.8, C-H in CC 422.8
ΔH = 798.5 - 780.6 = 17.9 kJ/mol